Reaction energies (computed, isolated molecules, 298.15 K, from a machine-learned potential, ±0.7 kcal/mol):

{"reaction": "CN(C#N)c1nnno1 + water, O ⇌ CN(C(N)=O)c1nnno1", "heat_of_reaction_kcal_per_mol": -38.6, "delta_g_kcal_per_mol": -26.3}
{"reaction": "CSc1ccc2c(S)c[nH]c2c1 + hydrogen peroxide, OO ⇌ CS(=O)c1ccc2c(S)c[nH]c2c1 + water, O", "heat_of_reaction_kcal_per_mol": -52.7, "delta_g_kcal_per_mol": -50.9}
{"reaction": "OC(O)C(O)C[SiH3] + chlorine, ClCl ⇌ OC(C[SiH3])C(O)(O)Cl + hydrogen chloride, Cl", "heat_of_reaction_kcal_per_mol": -33.7, "delta_g_kcal_per_mol": -32.5}
{"reaction": "CC(=O)OC1CC(=O)N(C(N)=O)C1 + chlorine, ClCl ⇌ CC(=O)OC1CC(=O)N(C(N)=O)C1Cl + hydrogen chloride, Cl", "heat_of_reaction_kcal_per_mol": -29.6, "delta_g_kcal_per_mol": -28.9}
{"reaction": "O=C(O)N(CO)c1ccco1 ⇌ O=CN(C(=O)O)c1ccco1 + hydrogen, [H][H]", "heat_of_reaction_kcal_per_mol": 12.3, "delta_g_kcal_per_mol": 3.7}
{"reaction": "CS(=O)(=O)C1CC(C#N)CO1 + chlorine, ClCl ⇌ CS(=O)(=O)C1CC(Cl)(C#N)CO1 + hydrogen chloride, Cl", "heat_of_reaction_kcal_per_mol": -24.4, "delta_g_kcal_per_mol": -23.7}
{"reaction": "CC(C)(C)c1ccc2nc(CN)[nH]c2c1 + methane, C ⇌ methylamine, CN + Cc1nc2ccc(C(C)(C)C)cc2[nH]1", "heat_of_reaction_kcal_per_mol": 5.5, "delta_g_kcal_per_mol": 3.0}
{"reaction": "C#CCCc1cccc(NC(C)=O)c1 + chlorine, ClCl ⇌ C#CCCc1cccc(NC(C)=O)c1Cl + hydrogen chloride, Cl", "heat_of_reaction_kcal_per_mol": -30.5, "delta_g_kcal_per_mol": -29.2}